Calculated bond lengths and angles (isolated molecules, atoms numbered as in the SMILES, hydrogens last)

C[Si@](CN)(C/C=N/O)[C@H]1SCC[C@@H]1C(F)(F)F

bond	length (Å)
C1-Si2	1.863
Si2-C3	1.882
C3-N4	1.473
Si2-C5	1.891
C5-C6	1.487
C6=N7	1.275
N7-O8	1.413
Si2-C9	1.896
C9-S10	1.843
S10-C11	1.819
C11-C12	1.517
C12-C13	1.529
C13-C14	1.506
C14-F15	1.338
C14-F16	1.342
C14-F17	1.344
C13-C9	1.540
C1-H18	1.091
C1-H19	1.092
C1-H20	1.089
C3-H21	1.094
C3-H22	1.094
N4-H23	1.011
N4-H24	1.012
C5-H25	1.095
C5-H26	1.092
C6-H27	1.087
O8-H28	0.960
C9-H29	1.092
C11-H30	1.089
C11-H31	1.087
C12-H32	1.091
C12-H33	1.089
C13-H34	1.092

angle	value (degrees)
C1-Si2-C3	107.7
C1-Si2-C5	111.2
C1-Si2-C9	109.0
C3-Si2-C5	108.3
C3-Si2-C9	112.2
C5-Si2-C9	108.4
Si2-C3-N4	109.1
Si2-C5-C6	114.8
C5-C6-N7	119.7
C6-N7-O8	110.3
Si2-C9-S10	107.0
Si2-C9-C13	118.2
S10-C9-C13	104.8
C9-S10-C11	94.8

C[Si@](CN)(C/C=N\O)[C@H]1SCC[C@@H]1C(F)(F)F

bond	length (Å)
C1-Si2	1.860
Si2-C3	1.878
C3-N4	1.473
Si2-C5	1.893
C5-C6	1.485
C6=N7	1.278
N7-O8	1.415
Si2-C9	1.903
C9-S10	1.836
S10-C11	1.825
C11-C12	1.520
C12-C13	1.529
C13-C14	1.508
C14-F15	1.343
C14-F16	1.338
C14-F17	1.340
C13-C9	1.534
C1-H18	1.090
C1-H19	1.091
C1-H20	1.091
C3-H21	1.097
C3-H22	1.092
N4-H23	1.011
N4-H24	1.012
C5-H25	1.089
C5-H26	1.090
C6-H27	1.084
O8-H28	0.959
C9-H29	1.093
C11-H30	1.088
C11-H31	1.087
C12-H32	1.089
C12-H33	1.091
C13-H34	1.093

angle	value (degrees)
C1-Si2-C3	110.5
C1-Si2-C5	109.6
C1-Si2-C9	109.8
C3-Si2-C5	108.4
C3-Si2-C9	107.7
C5-Si2-C9	110.9
Si2-C3-N4	108.5
Si2-C5-C6	113.0
C5-C6-N7	127.9
C6-N7-O8	111.0
Si2-C9-S10	106.8
Si2-C9-C13	119.2
S10-C9-C13	103.5
C9-S10-C11	95.1

C[Si](CN)(CN)c1cc(NN)cc(S)c1C#C[C@H](F)Br

bond	length (Å)
C1-Si2	1.864
Si2-C3	1.882
C3-N4	1.471
Si2-C5	1.881
C5-N6	1.476
Si2-C7	1.886
C7:C8	1.392
C8:C9	1.399
C9-N10	1.385
N10-N11	1.408
C9:C12	1.396
C12:C13	1.388
C13-S14	1.759
C13:C15	1.411
C15-C16	1.424
C16#C17	1.211
C17-C18	1.444
C18-F19	1.364
C18-Br20	1.951
C15:C7	1.412
C1-H21	1.091
C1-H22	1.089
C1-H23	1.091
C3-H24	1.095
C3-H25	1.100
N4-H26	1.011
N4-H27	1.014
C5-H28	1.094
C5-H29	1.095
N6-H30	1.012
N6-H31	1.013
C8-H32	1.080
N10-H33	1.006
N11-H34	1.011
N11-H35	1.016
C12-H36	1.083
S14-H37	1.337
C18-H38	1.085

angle	value (degrees)
C1-Si2-C3	107.7
C1-Si2-C5	111.5
C1-Si2-C7	111.9
C3-Si2-C5	108.2
C3-Si2-C7	109.2
C5-Si2-C7	108.1
Si2-C3-N4	114.4
Si2-C5-N6	109.4
Si2-C7-C8	117.9
Si2-C7-C15	122.8
C8-C7-C15	119.2
C7-C8-C9	121.2
C8-C9-N10	121.4
C8-C9-C12	119.2

C[Si@](C/N=C/C1CCCC1)(CB(O)O)c1cnccn1

bond	length (Å)
C1-Si2	1.866
Si2-C3	1.895
C3-N4	1.453
N4=C5	1.271
C5-C6	1.499
C6-C7	1.553
C7-C8	1.526
C8-C9	1.526
C9-C10	1.538
Si2-C11	1.852
C11-B12	1.581
B12-O13	1.361
B12-O14	1.368
Si2-C15	1.887
C15:C16	1.399
C16:N17	1.334
N17:C18	1.334
C18:C19	1.390
C19:N20	1.332
C10-C6	1.545
N20:C15	1.348
C1-H21	1.090
C1-H22	1.091
C1-H23	1.091
C3-H24	1.093
C3-H25	1.099
C5-H26	1.098
C6-H27	1.091
C7-H28	1.092
C7-H29	1.091
C8-H30	1.090
C8-H31	1.091
C9-H32	1.092
C9-H33	1.088
C10-H34	1.087
C10-H35	1.088
C11-H36	1.093
C11-H37	1.097
O13-H38	0.975
O14-H39	0.960
C16-H40	1.084
C18-H41	1.082
C19-H42	1.082

angle	value (degrees)
C1-Si2-C3	107.6
C1-Si2-C11	112.7
C1-Si2-C15	109.9
C3-Si2-C11	111.3
C3-Si2-C15	105.6
C11-Si2-C15	109.5
Si2-C3-N4	110.4
C3-N4-C5	117.7
N4-C5-C6	125.0
C5-C6-C7	108.9
C5-C6-C10	115.1
C7-C6-C10	105.3
C6-C7-C8	103.6
C7-C8-C9	102.8

C[Si@](CNCc1ccccc1)(CC(F)(F)F)n1nccn1

bond	length (Å)
C1-Si2	1.846
Si2-C3	1.858
C3-N4	1.461
N4-C5	1.459
C5-C6	1.508
C6:C7	1.395
C7:C8	1.389
C8:C9	1.393
C9:C10	1.389
C10:C11	1.393
Si2-C12	1.878
C12-C13	1.496
C13-F14	1.340
C13-F15	1.345
C13-F16	1.343
Si2-N17	1.790
N17:N18	1.339
N18:C19	1.329
C19:C20	1.400
C20:N21	1.329
C11:C6	1.392
N21:N17	1.336
C1-H22	1.089
C1-H23	1.090
C1-H24	1.090
C3-H25	1.101
C3-H26	1.095
N4-H27	1.013
C5-H28	1.099
C5-H29	1.092
C7-H30	1.082
C8-H31	1.081
C9-H32	1.081
C10-H33	1.081
C11-H34	1.083
C12-H35	1.090
C12-H36	1.091
C19-H37	1.075
C20-H38	1.075

angle	value (degrees)
C1-Si2-C3	114.0
C1-Si2-C12	113.7
C1-Si2-N17	107.8
C3-Si2-C12	111.3
C3-Si2-N17	106.0
C12-Si2-N17	103.2
Si2-C3-N4	111.2
C3-N4-C5	112.4
N4-C5-C6	111.5
C5-C6-C7	120.3
C5-C6-C11	120.8
C7-C6-C11	118.9
C6-C7-C8	120.5
C7-C8-C9	120.2

C[Si@](CNO)(CNB(O)O)Oc1c(S(C)(=O)=O)cc(F)nc1N

bond	length (Å)
C1-Si2	1.850
Si2-C3	1.896
C3-N4	1.461
N4-O5	1.442
Si2-C6	1.868
C6-N7	1.453
N7-B8	1.407
B8-O9	1.376
B8-O10	1.379
Si2-O11	1.677
O11-C12	1.360
C12:C13	1.385
C13-S14	1.775
S14-C15	1.763
S14=O16	1.435
S14=O17	1.431
C13:C18	1.395
C18:C19	1.378
C19-F20	1.337
C19:N21	1.312
N21:C22	1.333
C22-N23	1.364
C22:C12	1.413
C1-H24	1.091
C1-H25	1.088
C1-H26	1.092
C3-H27	1.096
C3-H28	1.092
N4-H29	1.015
O5-H30	0.960
C6-H31	1.093
C6-H32	1.098
N7-H33	1.006
O9-H34	0.955
O10-H35	0.956
C15-H36	1.086
C15-H37	1.086
C15-H38	1.088
C18-H39	1.078
N23-H40	1.016
N23-H41	1.005

angle	value (degrees)
C1-Si2-C3	109.2
C1-Si2-C6	114.9
C1-Si2-O11	106.4
C3-Si2-C6	108.6
C3-Si2-O11	107.1
C6-Si2-O11	110.2
Si2-C3-N4	111.6
C3-N4-O5	107.9
Si2-C6-N7	114.8
C6-N7-B8	124.2
N7-B8-O9	117.5
N7-B8-O10	118.0
O9-B8-O10	124.6
Si2-O11-C12	126.2